Calculated positions (Å) and forces (eV/Å, ±0.009), a distorted molecule. Atoms in the order of the SMILES, hydrogens last

# COCCOCOCCC(C)=O

Energy above the relaxed shape: 4.680 eV

C1: at (4.056, 0.344, 1.542); force (6.096, 3.687, 1.287)
O2: at (3.078, -0.234, 2.287); force (-1.179, -1.919, -2.628)
C3: at (2.241, -0.991, 1.274); force (1.179, 5.554, -1.354)
C4: at (1.205, 0.091, 0.482); force (2.376, -3.774, 4.588)
O5: at (0.467, 0.658, 1.601); force (-1.297, -0.326, -3.513)
C6: at (-0.359, 1.657, 0.941); force (0.864, 2.679, 3.183)
O7: at (-1.305, 1.333, 0.027); force (-0.195, -2.073, -0.926)
C8: at (-2.291, 0.248, 0.485); force (1.236, 5.054, -1.410)
C9: at (-2.908, -0.109, -0.794); force (-0.432, -4.118, 2.092)
C10: at (-2.078, -0.996, -1.631); force (2.823, -1.490, -2.438)
C11: at (-2.425, -1.130, -3.183); force (8.480, 4.453, 1.915)
O12: at (-1.049, -1.544, -1.219); force (-1.840, 0.623, -0.380)
H13: at (4.961, 0.711, 2.346); force (-2.263, -1.038, -1.665)
H14: at (4.788, -0.268, 0.819); force (-2.341, 0.755, 1.134)
H15: at (3.866, 1.426, 1.132); force (-0.356, -2.186, 0.063)
H16: at (1.663, -1.538, 1.878); force (-2.216, -2.607, 1.745)
H17: at (2.899, -1.482, 0.554); force (-0.221, -0.216, 0.300)
H18: at (0.761, -0.628, -0.184); force (-1.127, 0.641, -0.483)
H19: at (1.744, 0.893, 0.118); force (1.169, 1.207, -1.574)
H20: at (0.403, 2.487, 0.461); force (-2.127, -1.906, 1.057)
H21: at (-0.948, 2.015, 1.848); force (1.067, 0.433, -0.788)
H22: at (-1.702, -0.516, 0.854); force (0.662, -1.520, 1.464)
H23: at (-2.966, 0.872, 1.097); force (0.222, -1.195, 0.341)
H24: at (-3.207, 0.681, -1.342); force (-1.608, 2.560, -1.551)
H25: at (-3.693, -0.807, -0.414); force (-0.484, 0.659, -0.970)
H26: at (-1.837, -1.761, -3.815); force (0.633, -0.904, 0.533)
H27: at (-3.311, -1.184, -3.443); force (-8.850, -0.990, -1.709)
H28: at (-2.173, -0.057, -3.719); force (-0.270, -2.042, 1.688)